Acidities (computed, isolated molecules, 298.15 K, machine-learned potential, ±1.9 kJ/mol):

N=C(O)CC(F)(F)F:

ion formed: atom; deprotonation enthalpy (kJ/mol)
- N=C([O-])CC(F)(F)F: O; 1418

N=C(O)CC1CO1:

- N=C([O-])CC1CO1: O; 1441